## Geometry and vibrations (computed, isolated molecules, Å, at the energy minimum)

### CC(=O)Oc1cscc1Br, C6H5BrO2S

15
CC(=O)Oc1cscc1Br
H -2.521 -1.439 -1.468
C 0.693 0.094 0.316
H -2.264 0.168 -2.134
H -3.584 -0.112 -0.960
S 2.310 0.465 2.240
C 2.001 0.112 -0.251
O -0.360 -0.105 -0.542
C 0.706 0.276 1.670
C -2.571 -0.375 -1.245
C 2.978 0.305 0.676
Br 2.319 -0.111 -2.082
O -1.971 0.131 1.031
H 4.039 0.360 0.510
H -0.128 0.310 2.343
C -1.648 -0.080 -0.104

Vibrational wavenumbers, cm⁻¹: 27, 66, 84, 107, 172, 207, 286, 304, 357, 429, 472, 555, 592, 646, 661, 728, 763, 813, 870, 907, 918, 1012, 1053, 1071, 1170, 1201, 1259, 1409, 1420, 1470, 1480, 1488, 1566, 1818, 3067, 3146, 3184, 3266, 3305
Zero-point energy: 62.0 kcal/mol
Entropy at 298.15 K (vibrations below 60 cm^-1 counted as 60): 430.6 J/(mol K)
Rotational constants (GHz): 0.911, 0.675, 0.389

### CC(=O)Nc1c[nH]c(O)n1, C5H7N3O2

17
CC(=O)Nc1c[nH]c(O)n1
H 0.325 -1.100 1.920
N 0.006 1.003 2.404
O -0.405 3.277 2.153
N -0.285 1.763 0.346
H -0.358 -2.964 -2.602
C 0.130 -0.109 1.568
C -0.237 2.061 1.614
O 0.379 -2.317 -0.179
H -0.290 -1.299 -3.219
N -0.047 -0.227 -0.923
H -0.565 3.879 1.420
H 0.077 1.021 3.403
C -0.054 0.401 0.318
H -0.217 0.371 -1.711
C 0.174 -1.558 -1.109
C 0.170 -2.017 -2.545
H 1.199 -2.185 -2.858

Vibrational wavenumbers, cm⁻¹: 48, 72, 98, 150, 259, 300, 344, 357, 379, 472, 478, 489, 572, 630, 659, 728, 730, 732, 806, 970, 1003, 1035, 1046, 1059, 1102, 1207, 1245, 1278, 1324, 1388, 1409, 1480, 1497, 1556, 1597, 1638, 1653, 1747, 3058, 3136, 3158, 3332, 3658, 3692, 3830
Zero-point energy: 82.1 kcal/mol
Entropy at 298.15 K (vibrations below 60 cm^-1 counted as 60): 404.1 J/(mol K)
Rotational constants (GHz): 4.556, 0.699, 0.609

### CC(=O)O[C@H]1CC[C@H]1S(C)(=O)=O, C7H12O4S

24
CC(=O)O[C@H]1CC[C@H]1S(C)(=O)=O
H 1.330 2.154 0.168
O 1.832 0.476 -1.229
C -2.184 -0.593 0.409
H -1.670 1.473 -0.100
C -2.049 -0.940 -1.091
C 2.568 -1.718 -0.564
H 2.324 -2.663 -1.042
H -2.796 -0.431 -1.697
H 3.566 -1.393 -0.835
C 0.758 2.370 1.066
S -0.119 0.919 1.549
O 0.319 -1.150 -0.910
H -3.156 -0.304 0.794
O 0.827 -0.146 1.734
H 0.045 3.176 0.919
O -1.005 1.265 2.624
C -1.167 0.543 0.166
H 2.503 -1.851 0.515
H 1.418 2.600 1.900
C 1.578 -0.667 -0.941
C -0.709 -0.192 -1.127
H -2.001 -1.990 -1.366
H -0.462 0.431 -1.980
H -1.751 -1.368 1.037

Vibrational wavenumbers, cm⁻¹: 83, 94, 99, 110, 126, 160, 190, 208, 227, 270, 284, 335, 359, 432, 442, 512, 558, 598, 632, 693, 732, 778, 858, 888, 925, 945, 954, 979, 989, 1010, 1039, 1069, 1073, 1107, 1143, 1180, 1218, 1245, 1257, 1277, 1285, 1287, 1306, 1354, 1368, 1383, 1414, 1460, 1473, 1479, 1482, 1488, 1501, 1794, 3059, 3067, 3084, 3086, 3094, 3130, 3147, 3150, 3165, 3166, 3180, 3182
Zero-point energy: 121.0 kcal/mol
Entropy at 298.15 K (vibrations below 60 cm^-1 counted as 60): 460.2 J/(mol K)
Rotational constants (GHz): 1.118, 0.814, 0.595

### COC[C@H](N)CSC, C5H13NOS

21
COC[C@H](N)CSC
H 0.240 -3.498 1.063
H -1.682 1.463 -0.861
C -0.709 -3.218 0.596
H -1.492 -3.229 1.361
H 0.693 -1.129 1.346
H 0.537 -0.336 -1.628
C -0.327 0.394 0.206
O -0.619 -1.953 -0.016
H -0.088 1.151 0.958
H 2.344 2.690 -0.067
H -1.035 -0.938 1.730
H -0.954 -3.939 -0.178
H 1.629 4.041 -0.961
C 1.423 3.079 -0.497
C 0.748 0.432 -0.884
C -0.300 -0.944 0.918
H 1.734 0.226 -0.461
N -1.680 0.642 -0.266
H 0.680 3.221 0.284
H -1.968 -0.139 -0.844
S 0.825 1.985 -1.798

Vibrational wavenumbers, cm⁻¹: 44, 77, 90, 118, 171, 197, 209, 237, 294, 324, 330, 386, 464, 624, 730, 790, 834, 879, 927, 963, 972, 982, 1025, 1098, 1142, 1167, 1180, 1198, 1224, 1264, 1268, 1305, 1358, 1380, 1406, 1429, 1462, 1477, 1481, 1494, 1500, 1509, 1523, 1660, 2984, 2997, 3030, 3035, 3039, 3044, 3054, 3110, 3128, 3140, 3146, 3486, 3569
Zero-point energy: 115.7 kcal/mol
Entropy at 298.15 K (vibrations below 60 cm^-1 counted as 60): 426.1 J/(mol K)
Rotational constants (GHz): 3.916, 0.728, 0.712

### c1nc2c(s1)CCC2, C6H7NS

15
c1nc2c(s1)CCC2
C -0.067 0.352 -2.734
H 1.685 1.118 1.335
S 0.858 1.530 -1.859
H 0.048 1.756 1.420
H -0.332 -0.329 2.582
C 0.651 0.923 1.056
H -0.689 -2.134 0.481
C -0.792 -1.053 0.546
H -0.130 0.400 -3.810
N -0.645 -0.567 -2.014
H 1.007 -1.095 1.740
H -1.842 -0.834 0.753
C 0.448 0.720 -0.412
C 0.148 -0.438 1.612
C -0.345 -0.348 -0.696

Vibrational wavenumbers, cm⁻¹: 135, 204, 222, 370, 502, 531, 572, 641, 675, 728, 799, 842, 852, 905, 913, 1001, 1024, 1062, 1161, 1200, 1218, 1237, 1258, 1306, 1331, 1346, 1412, 1437, 1489, 1500, 1515, 1567, 3042, 3046, 3066, 3098, 3103, 3124, 3229
Zero-point energy: 75.3 kcal/mol
Entropy at 298.15 K (vibrations below 60 cm^-1 counted as 60): 337.9 J/(mol K)
Rotational constants (GHz): 3.660, 1.648, 1.166